Enthalpies of homolysis of O=C(CCl)Nc1cccc(-c2ccccc2)c1, calculated (gas phase, 298.15 K, ±0.03 eV):

| bond | radicals formed | enthalpy of homolysis (eV) |
| --- | --- | --- |
| C-C | O=[C]Nc1cccc(-c2ccccc2)c1 + [CH2]Cl | 3.698 |
| C-Cl | [CH2]C(=O)Nc1cccc(-c2ccccc2)c1 + chlorine atom, [Cl] | 3.459 |
| C-N | O=[C]CCl + [NH]c1cccc(-c2ccccc2)c1 | 3.723 |
| C-N | [NH]C(=O)CCl + [c]1cccc(-c2ccccc2)c1 | 4.915 |
| C-C | O=C(CCl)Nc1c[c]ccc1 + phenyl radical, [c]1ccccc1 | 5.125 |
| C-H | O=C([CH]Cl)Nc1cccc(-c2ccccc2)c1 + hydrogen atom, [H] | 4.029 |
| N-H | O=C(CCl)[N]c1cccc(-c2ccccc2)c1 + hydrogen atom, [H] | 4.270 |
| C-H | O=C(CCl)Nc1[c]ccc(-c2ccccc2)c1 + hydrogen atom, [H] | 4.928 |
| C-H | O=C(CCl)Nc1c[c]cc(-c2ccccc2)c1 + hydrogen atom, [H] | 4.892 |
| C-H | O=C(CCl)Nc1cc[c]c(-c2ccccc2)c1 + hydrogen atom, [H] | 4.909 |
| C-H | O=C(CCl)Nc1cccc(-c2[c]cccc2)c1 + hydrogen atom, [H] | 4.877 |
| C-H | O=C(CCl)Nc1cccc(-c2c[c]ccc2)c1 + hydrogen atom, [H] | 4.885 |
| C-H | O=C(CCl)Nc1cccc(-c2cc[c]cc2)c1 + hydrogen atom, [H] | 4.898 |
| C-H | O=C(CCl)Nc1[c]c(-c2ccccc2)ccc1 + hydrogen atom, [H] | 4.893 |